Reaction thermochemistry, computed (isolated molecules, 298.15 K, ±3 kJ/mol)

reaction,ΔH (kJ/mol),Gibbs energy of reaction (kJ/mol)
CC(=O)c1ccccc1O + CN (methylamine) = CN=C(C)c1ccccc1O + O (water),-5.6,-0.6
CC(=O)c1ccccc1O + NO (hydroxylamine) = CC(=NO)c1ccccc1O + O (water),-35.4,-29.9
CC(=O)c1ccccc1S(C)(=O)=O + ClCl (chlorine) = CC(=O)c1c(Cl)cccc1S(C)(=O)=O + Cl (hydrogen chloride),-116.8,-113.8
CC(=O)c1ccccc1S(C)(=O)=O + ClCl (chlorine) = CC(=O)c1ccccc1S(=O)(=O)CCl + Cl (hydrogen chloride),-97.4,-95.1